## Reaction enthalpies from bond strengths (computed, isolated molecules, 298.15 K, bond dissociation enthalpies in kcal/mol, machine-learned potential, ±0.6 kcal/mol)

CC(=O)Nc1nc(O)cc(C#N)n1 + N → N#CN + CC(=O)Nc1nccc(O)n1: ΔH 6.9 kcal/mol
  broken: C-C in CC(=O)Nc1nc(O)cc(C#N)n1 124.8, N-H in N 107.2
  formed: C-N in N#CN 116.9, C-H in CC(=O)Nc1nccc(O)n1 108.2